# Torsional energies, calculated (isolated molecules, the rest relaxed at each angle, atoms numbered as in the SMILES, hydrogens last, ±0.1 kcal/mol)

## C[C@@](N)(C#N)c1ccc(F)cc1

| C1-C2-C6-C7 angle (degrees) | relative energy (kcal/mol) |
| --- | --- |
| 0 | 2.7 |
| 15 | 2.2 |
| 30 | 1.9 |
| 45 | 1.3 |
| 60 | 0.4 |
| 75 | 0.0 |
| 90 | 0.1 |
| 105 | 0.5 |
| 120 | 1.3 |
| 135 | 2.6 |
| 150 | 3.7 |
| 165 | 3.6 |
| 180 | 2.7 |
| 195 | 2.2 |
| 210 | 1.8 |
| 225 | 1.1 |
| 240 | 0.4 |
| 255 | 0.0 |
| 270 | 0.1 |
| 285 | 0.4 |
| 300 | 1.3 |
| 315 | 2.7 |
| 330 | 3.8 |
| 345 | 3.5 |

## CC(C)(C)[C@@H]1COCO1

| C1-C2-C5-C6 angle (degrees) | relative energy (kcal/mol) |
| --- | --- |
| 0 | 5.4 |
| 15 | 4.1 |
| 30 | 2.2 |
| 45 | 0.6 |
| 60 | 0.0 |
| 75 | 0.0 |
| 90 | 2.2 |
| 105 | 4.5 |
| 120 | 5.4 |
| 135 | 4.3 |
| 150 | 2.3 |
| 165 | 0.6 |
| 180 | 0.0 |
| 195 | 0.6 |
| 210 | 2.6 |
| 225 | 4.6 |
| 240 | 5.4 |
| 255 | 4.1 |
| 270 | 2.1 |
| 285 | 0.5 |
| 300 | 0.0 |
| 315 | 0.2 |
| 330 | 2.3 |
| 345 | 4.7 |